Conformers, computed (gas phase, atoms numbered as in the SMILES, hydrogens last, ±0.1 kcal/mol)

**C[P@](CC(=O)Nc1ccccc1)c1cncnc1CO**

| conformer | shape | relative energy (kcal/mol) |
| --- | --- | --- |
| 1 | C1-P2-C3-C4 -68°; P2-C3-C4-O5 75°; C3-C4-N6-C7 165°; C4-N6-C7-C8 -5°; C1-P2-C13-C14 -1°; hydrogen bond N6-H···O20 2.11 Å | 0.00 |
| 2 | C1-P2-C3-C4 -160°; P2-C3-C4-O5 -67°; C3-C4-N6-C7 -172°; C4-N6-C7-C8 5°; C1-P2-C13-C14 -134°; hydrogen bond N6-H···O20 2.16 Å | 5.23 |
| 3 | C1-P2-C3-C4 64°; P2-C3-C4-O5 -117°; C3-C4-N6-C7 -177°; C4-N6-C7-C8 -9°; C1-P2-C13-C14 38°; hydrogen bond O20-H···N17 1.97 Å | 5.32 |
| 4 | C1-P2-C3-C4 -31°; P2-C3-C4-O5 96°; C3-C4-N6-C7 172°; C4-N6-C7-C8 -172°; C1-P2-C13-C14 135°; hydrogen bond O20-H···N17 2.00 Å | 6.74 |

**C[P@](CC(=O)Nc1ccccc1[N+](=O)[O-])c1cnsc1**

| conformer | shape | relative energy (kcal/mol) |
| --- | --- | --- |
| 1 | C1-P2-C3-C4 -56°; P2-C3-C4-O5 81°; C3-C4-N6-C7 168°; C4-N6-C7-C8 27°; C11-C12-N13-O14 165°; hydrogen bond N6-H···O14 1.83 Å | 0.00 |
| 2 | C1-P2-C3-C4 -63°; P2-C3-C4-O5 80°; C3-C4-N6-C7 167°; C4-N6-C7-C8 22°; C11-C12-N13-O14 -13°; hydrogen bond N6-H···O15 1.82 Å | 0.23 |
| 3 | C1-P2-C3-C4 -176°; P2-C3-C4-O5 -83°; C3-C4-N6-C7 -171°; C4-N6-C7-C8 -13°; C11-C12-N13-O14 13°; hydrogen bond N6-H···O15 1.82 Å | 3.40 |
| 4 | C1-P2-C3-C4 -26°; P2-C3-C4-O5 -85°; C3-C4-N6-C7 -173°; C4-N6-C7-C8 -20°; C11-C12-N13-O14 13°; hydrogen bond N6-H···O15 1.83 Å | 3.61 |

**C[P@](CC(=O)O)[C@H](CCC(=O)O)c1nnn[nH]1**

| conformer | shape | relative energy (kcal/mol) |
| --- | --- | --- |
| 1 | C1-P2-C3-C4 -40°; P2-C3-C4-O5 -85°; C3-C4-O6-H23 -178°; C1-P2-C7-C8 150°; P2-C7-C8-C9 163°; hydrogen bond N17-H···O5 1.90 Å | 0.00 |
| 2 | C1-P2-C3-C4 -57°; P2-C3-C4-O5 -93°; C3-C4-O6-H23 -178°; C1-P2-C7-C8 164°; P2-C7-C8-C9 67°; hydrogen bond N17-H···O5 1.94 Å | 0.75 |
| 3 | C1-P2-C3-C4 86°; P2-C3-C4-O5 -78°; C3-C4-O6-H23 -177°; C1-P2-C7-C8 -161°; P2-C7-C8-C9 -28°; hydrogen bond N17-H···O11 1.84 Å | 2.23 |
| 4 | C1-P2-C3-C4 -68°; P2-C3-C4-O5 -86°; C3-C4-O6-H23 -169°; C1-P2-C7-C8 168°; P2-C7-C8-C9 92°; hydrogen bond N17-H···O11 2.04 Å | 2.33 |
| 5 | C1-P2-C3-C4 78°; P2-C3-C4-O5 -20°; C3-C4-O6-H23 178°; C1-P2-C7-C8 -67°; P2-C7-C8-C9 173° | 2.45 |